**Computed vibrations (gas phase, harmonic)**

**C=CC[C@H]1CC[C@H](B(O)O)C1=O, C8H13BO3**

Harmonic vibrations (cm^-1): 32, 64, 67, 90, 135, 149, 201, 240, 291, 340, 367, 406, 414, 506, 534, 564, 569, 632, 655, 727, 751, 778, 856, 870, 908, 931, 936, 956, 984, 1008, 1020, 1032, 1054, 1100, 1104, 1134, 1149, 1186, 1204, 1229, 1259, 1262, 1295, 1319, 1325, 1341, 1350, 1375, 1392, 1447, 1460, 1489, 1498, 1511, 1696, 1763, 2987, 2994, 3031, 3034, 3053, 3082, 3116, 3124, 3137, 3146, 3236, 3694, 3849
Zero-point energy: 130.7 kcal/mol
Entropy at 298.15 K (vibrations below 60 cm^-1 counted as 60): 459.3 J/(mol K)
Rotational constants (GHz): 2.258, 0.466, 0.401

**C=CC[C@H]1CC[C@@H](B(O)O)C1=O, C8H13BO3**

Harmonic vibrations (cm^-1): 32, 57, 72, 85, 131, 166, 201, 246, 302, 348, 385, 393, 424, 512, 527, 580, 611, 622, 657, 692, 744, 766, 841, 872, 914, 939, 944, 955, 980, 1019, 1029, 1036, 1065, 1076, 1107, 1124, 1144, 1187, 1197, 1232, 1258, 1271, 1290, 1321, 1324, 1341, 1350, 1372, 1385, 1447, 1460, 1489, 1501, 1516, 1694, 1762, 3000, 3025, 3029, 3034, 3056, 3093, 3112, 3126, 3140, 3149, 3236, 3714, 3850
Zero-point energy: 130.9 kcal/mol
Entropy at 298.15 K (vibrations below 60 cm^-1 counted as 60): 458.0 J/(mol K)
Rotational constants (GHz): 1.888, 0.503, 0.445